## Chair cut from magnesium oxide, Mg24O24, heated, 1.5 ps at each temperature, computed

| temperature (K) | bonds left from before heating | pieces | outcome |
| --- | --- | --- | --- |
| 300 | 100% | 1 | bends but holds |
| 700 | 100% | 1 | bends but holds |
| 1100 | 97% | 1 | folds up |
| 1600 | 85% | 1 | bends but holds |
| 2200 | 81% | 1 | rearranges |

Relaxed (Å):
O (-0.51, -4.00, -2.56); Mg (-2.28, -3.54, -1.99); O (-3.99, -4.31, -1.37); O (-2.28, -1.52, -1.98); Mg (-3.58, -3.68, 0.54); O (-4.42, -3.95, 2.21); Mg (-4.90, -4.24, 4.00); O (-5.04, -4.60, 5.81); O (-3.66, -1.64, 0.75); Mg (-4.54, -1.99, 2.46); O (-5.17, -2.25, 4.27); Mg (-5.20, -2.80, 6.17); Mg (-3.53, 0.25, 1.17); O (-4.38, 0.12, 2.92); Mg (-4.91, -0.44, 4.74); O (-5.08, -0.98, 6.77); O (-5.97, 2.72, -3.14); Mg (-5.09, 2.24, -1.56); O (-3.84, 1.87, -0.15); Mg (-4.70, 1.97, 3.52); O (-5.07, 1.49, 5.32); Mg (-5.21, 0.80, 6.99); Mg (-6.70, 4.05, -2.14); O (-5.90, 3.78, -0.51); Mg (-4.86, 3.29, 0.98); O (-1.70, -3.59, -0.05); Mg (-1.82, -1.58, 0.04); O (-1.60, 0.32, 0.68); Mg (-1.95, 1.86, -0.39); Mg (0.05, -3.46, -0.76); O (0.28, -1.58, -0.26); Mg (0.19, 0.33, -0.07); O (-0.18, 2.06, -0.99); O (2.73, -5.02, -3.85); Mg (1.18, -4.21, -3.22); O (2.16, -3.31, -1.62); Mg (1.96, -1.51, -1.08); O (2.20, 0.39, -1.04); Mg (1.49, 2.13, -1.72); Mg (4.35, -5.87, -4.02); O (5.26, -5.24, -2.59); Mg (3.71, -4.29, -2.19); O (5.60, 0.44, -1.97); Mg (3.93, 1.05, -1.57); O (3.18, 2.73, -2.30); Mg (6.61, 1.53, -2.99); O (6.22, 3.15, -3.73); Mg (4.52, 3.53, -3.26)

* * *

## Ladder cut from calcium oxide, Ca16O16

Root-mean-square spreads of the atoms along three axes (Å): as cut 4.3 × 3.2 × 1.1, relaxed 4.0 × 1.4 × 1.4

Energy released: 34.5 eV, ±2%

* * *

## Octopus cut from silicon, H52Si54, heated, 1.5 ps at each temperature

| temperature (K) | bonds left from before heating | pieces | outcome |
| --- | --- | --- | --- |
| 300 | 100% | 1 | holds its shape |
| 700 | 100% | 1 | holds its shape |
| 1100 | 100% | 1 | holds its shape |
| 1600 | 100% | 1 | holds its shape |
| 2200 | 96% | 1 | holds its shape |

* * *

## Wagon cut from gallium nitride, Ga18N18, heated, 1.5 ps at each temperature

| temperature (K) | bonds left from before heating | pieces | outcome |
| --- | --- | --- | --- |
| 300 | 98% | 1 | bends but holds |
| 700 | 100% | 1 | bends but holds |
| 1100 | 85% | 2 | loses a piece |
| 1600 | 77% | 2 | loses a piece |
| 2200 | 75% | 2 | loses a piece |

Pieces at the end of 1100 K: Ga18N16 and N2